Geometry and vibrations, calculated (isolated molecules, Å, at the energy minimum)

**O/N=C(\F)c1cnn(/C=N/O)n1, C4H4FN5O2**

Vibrational wavenumbers, cm⁻¹: 39, 62, 91, 131, 167, 188, 279, 331, 344, 371, 398, 415, 418, 459, 566, 639, 674, 724, 833, 881, 886, 928, 991, 994, 1020, 1054, 1150, 1253, 1269, 1318, 1364, 1399, 1424, 1466, 1490, 1589, 1712, 1732, 3206, 3289, 3840, 3842
Zero-point energy: 271 kJ/mol
Entropy at 298.15 K (vibrations below 60 cm^-1 counted as 60): 433.7 J/(mol K)
Rotational constants (GHz): 3.861, 0.379, 0.345

16
O/N=C(\F)c1cnn(/C=N/O)n1 C4H4FN5O2
N -3.168 -0.656 -1.151
N -1.014 -0.207 -0.447
C -1.961 -0.413 -1.456
O -3.915 -0.821 -2.316
C 2.273 0.467 0.495
F 2.928 0.593 -0.646
H -1.565 -0.343 -2.460
H -4.794 -0.996 -1.974
N 2.826 0.581 1.633
N 0.249 0.043 -0.785
O 4.182 0.852 1.524
H 4.453 0.906 2.443
H 0.026 0.047 2.479
C -0.099 0.005 1.413
N -1.275 -0.240 0.858
C 0.853 0.182 0.390

**O/N=C\n1ncc(/C(F)=N/O)n1, C4H4FN5O2**

Vibrational wavenumbers, cm⁻¹: 39, 82, 94, 115, 195, 209, 300, 341, 366, 393, 421, 497, 556, 632, 636, 664, 694, 722, 833, 846, 886, 892, 976, 998, 1022, 1064, 1146, 1248, 1280, 1348, 1387, 1406, 1426, 1467, 1558, 1591, 1659, 1730, 3258, 3293, 3526, 3835
Zero-point energy: 273 kJ/mol
Entropy at 298.15 K (vibrations below 60 cm^-1 counted as 60): 423.8 J/(mol K)
Rotational constants (GHz): 2.213, 0.518, 0.420

16
O/N=C\n1ncc(/C(F)=N/O)n1 C4H4FN5O2
N 1.490 0.447 0.166
N -2.918 0.293 -0.404
H -0.868 2.446 -0.280
F -1.888 -1.726 -0.126
H 3.472 1.039 0.387
C 2.854 0.158 0.364
H -4.746 0.164 -0.633
N 3.403 -0.983 0.512
N 0.535 -0.479 0.102
C -0.236 1.589 -0.139
C -0.576 0.227 -0.092
C -1.876 -0.408 -0.218
O 2.635 -2.114 0.485
H 1.702 -1.867 0.346
O -4.056 -0.490 -0.495
N 1.073 1.705 0.026

**O/N=C\n1ncc(/C(F)=N\O)n1, C4H4FN5O2**

Vibrational wavenumbers, cm⁻¹: 34, 85, 118, 134, 206, 237, 306, 321, 378, 400, 429, 557, 575, 593, 642, 674, 674, 704, 730, 844, 893, 894, 980, 1010, 1029, 1066, 1165, 1258, 1283, 1345, 1381, 1406, 1414, 1468, 1542, 1565, 1656, 1727, 3260, 3319, 3513, 3843
Zero-point energy: 273 kJ/mol
Entropy at 298.15 K (vibrations below 60 cm^-1 counted as 60): 418.5 J/(mol K)
Rotational constants (GHz): 2.030, 0.583, 0.453

16
O/N=C\n1ncc(/C(F)=N\O)n1 C4H4FN5O2
N 0.514 1.570 0.708
H -3.814 0.969 -1.814
F -1.236 -2.091 -1.246
O 2.655 -1.978 0.924
O -2.962 0.865 -1.385
N 3.091 -0.808 1.475
N 0.506 -0.595 0.108
C -0.602 1.329 0.033
N -2.691 -0.486 -1.603
H 2.742 1.162 1.809
C -1.579 -0.820 -1.089
N 1.138 0.394 0.724
C 2.383 0.247 1.368
C -0.614 -0.027 -0.346
H -1.326 2.097 -0.151
H 1.794 -1.828 0.486

**O/N=C/n1nccn1, C3H4N4O**

Vibrational wavenumbers, cm⁻¹: 84, 154, 175, 367, 394, 414, 482, 668, 680, 845, 879, 901, 932, 976, 985, 1005, 1086, 1191, 1258, 1302, 1319, 1390, 1446, 1487, 1512, 1713, 3206, 3274, 3290, 3844
Zero-point energy: 223 kJ/mol
Entropy at 298.15 K (vibrations below 60 cm^-1 counted as 60): 343.7 J/(mol K)
Rotational constants (GHz): 8.448, 1.218, 1.065

12
O/N=C/n1nccn1 C3H4N4O
O 2.791 0.284 -1.812
H -2.101 -1.007 2.362
H 2.892 0.865 -2.569
N -0.073 -0.115 0.172
H 1.873 -0.870 0.077
N -0.337 -0.863 1.245
N 1.473 0.531 -1.423
C -2.048 0.388 0.593
C 1.196 -0.182 -0.410
C -1.596 -0.555 1.529
H -3.004 0.870 0.498
N -1.067 0.654 -0.261